## Enthalpies of isomers, calculated (isolated molecules, 298.15 K)

### C8H7F3N6O2S3 (±0.014 eV)

isomer	enthalpy above the lowest of these (eV)
COc1snc(O)c1/C(=N\[C@H](N)Sc1nnns1)C(F)(F)F	0.000
COc1snc(O)c1/C(=N/[C@H](N)Sc1nnns1)C(F)(F)F	0.153

### C11H17F4NO4 (±0.013 eV)

isomer	enthalpy above the lowest of these (eV)
CC[C@H]1CC[C@](F)(OCCO)C[C@]1([N+](=O)[O-])C(F)(F)F	0.000
CC[C@H]1CC[C@](F)(OCCO)C[C@@]1([N+](=O)[O-])C(F)(F)F	0.040
CC[C@H]1CC[C@@](F)(OCCO)C[C@@]1([N+](=O)[O-])C(F)(F)F	0.041
CC[C@H]1CC[C@@](F)(OCCO)C[C@]1([N+](=O)[O-])C(F)(F)F	0.086

### C9H6BrF3 (±0.01 eV)

isomer	enthalpy above the lowest of these (eV)
FC(F)(F)c1ccc(/C=C/Br)cc1	0.000
FC(F)(F)c1ccc(/C=C\Br)cc1	0.048

### C14H20F3NO4 (±0.014 eV)

isomer	enthalpy above the lowest of these (eV)
O=C[C@H]1C[C@H](OC(=O)[C@H]2CCCCCN2)CO[C@@H]1C(F)(F)F	0.000
O=C[C@H]1C[C@H](OC(=O)[C@H]2CCCCCN2)CO[C@H]1C(F)(F)F	0.042
O=C[C@H]1C[C@H](OC(=O)[C@@H]2CCCCCN2)CO[C@H]1C(F)(F)F	0.086
O=C[C@H]1C[C@@H](OC(=O)[C@H]2CCCCCN2)CO[C@H]1C(F)(F)F	0.096

### C8H16N2O (±0.009 eV)

isomer	enthalpy above the lowest of these (eV)
NC[C@H]1C[C@]2(O)CCCN[C@H]12	0.000
NC[C@H]1C[C@@]2(O)CCCN[C@@H]12	0.145
NC[C@H]1C[C@@]2(O)CCCN[C@H]12	0.264
NC[C@H]1C[C@]2(O)CCCN[C@@H]12	0.394

### C13H16FP (±0.03 eV)

isomer	enthalpy above the lowest of these (eV)
CP(C)[C@H]1CCC=C1c1ccc(F)cc1	0.000
CP(C)/C=C/[C@H]1C[C@@H]1c1ccc(F)cc1	1.023